Bond dissociation enthalpy by substituent, calculated (isolated molecules, 298.15 K, ±0.5 kcal/mol)

substituent	molecule	product	bond dissociation enthalpy (kcal/mol)
4-aminophenyl	Nc1ccc(-c2cc(-c3ccccc3)no2)cc1	Nc1ccc(-c2[c]c(-c3ccccc3)no2)cc1 + [H]	120.3
ethyl	CCc1cc(-c2ccccc2)no1	CCc1[c]c(-c2ccccc2)no1 + [H]	120.3
phenyl	c1ccc(-c2cc(-c3ccccc3)on2)cc1	[c]1c(-c2ccccc2)noc1-c1ccccc1 + [H]	120.3
tert-butyl	CC(C)(C)c1cc(-c2ccccc2)no1	CC(C)(C)c1[c]c(-c2ccccc2)no1 + [H]	120.3
cyclopropyl	c1ccc(-c2cc(C3CC3)on2)cc1	[c]1c(-c2ccccc2)noc1C1CC1 + [H]	120.4
methyl	Cc1cc(-c2ccccc2)no1	Cc1[c]c(-c2ccccc2)no1 + [H]	120.6
aminomethyl	NCc1cc(-c2ccccc2)no1	NCc1[c]c(-c2ccccc2)no1 + [H]	120.6
hydroxymethyl	OCc1cc(-c2ccccc2)no1	OCc1[c]c(-c2ccccc2)no1 + [H]	120.8
H	c1ccc(-c2ccon2)cc1	[c]1conc1-c1ccccc1 + [H]	120.9
methylthio	CSc1cc(-c2ccccc2)no1	CSc1[c]c(-c2ccccc2)no1 + [H]	121.1
propargyl	C#CCc1cc(-c2ccccc2)no1	C#CCc1[c]c(-c2ccccc2)no1 + [H]	121.3
carboxy	O=C(O)c1cc(-c2ccccc2)no1	O=C(O)c1[c]c(-c2ccccc2)no1 + [H]	121.8
hydroxy	Oc1cc(-c2ccccc2)no1	Oc1[c]c(-c2ccccc2)no1 + [H]	122.1
methylsulfonyl	CS(=O)(=O)c1cc(-c2ccccc2)no1	CS(=O)(=O)c1[c]c(-c2ccccc2)no1 + [H]	122.3
nitro	O=[N+]([O-])c1cc(-c2ccccc2)no1	O=[N+]([O-])c1[c]c(-c2ccccc2)no1 + [H]	122.4
methylsulfinyl	CS(=O)c1cc(-c2ccccc2)no1	CS(=O)c1[c]c(-c2ccccc2)no1 + [H]	122.5